# Calculated isomers (gas phase, 298.15 K)

## C12H21NO (±1 kJ/mol)

| isomer | ΔH relative to the lowest isomer listed (kJ/mol) |
| --- | --- |
| C1C[C@@H]2CN[C@@H]3COCC[C@H]3C[C@@H]2C1 | 0 |
| C1C[C@@H]2CN[C@@H]3COCC[C@@H]3C[C@H]2C1 | 0 |
| C1C[C@@H]2CN[C@@H]3COCC[C@H]3C[C@H]2C1 | 2 |
| C1C[C@@H]2CN[C@@H]3COCC[C@@H]3C[C@@H]2C1 | 3 |

## C6H5NOS (±1.7 kJ/mol)

| isomer | ΔH relative to the lowest isomer listed (kJ/mol) |
| --- | --- |
| C=Cc1nc(C=O)cs1 | 0 |
| C#Cc1coc(SC)n1 | 144 |
| C#Cc1nc(SC)co1 | 157 |

## C10H13N3O2 (±1 kJ/mol)

| isomer | ΔH relative to the lowest isomer listed (kJ/mol) |
| --- | --- |
| N[C@@H](C(=O)NC[C@H]1CO1)c1ccncc1 | 0 |
| N[C@@H](C(=O)NC[C@@H]1CO1)c1ccncc1 | 0 |

## C13H10N4O2S (±4 kJ/mol)

| isomer | ΔH relative to the lowest isomer listed (kJ/mol) |
| --- | --- |
| O=C(Nc1ccccc1)c1cc(Cc2ncsn2)no1 | 0 |
| O=S(=O)(Nc1cnc2cnncc2c1)c1ccccc1 | 43 |
| CC(=O)Nc1nnnc2cc(Sc3ccoc3)ccc12 | 90 |

## C12H23BN4O5SSi (±1.4 kJ/mol)

| isomer | ΔH relative to the lowest isomer listed (kJ/mol) |
| --- | --- |
| CN(c1ncc(O)n1B(O)O[Si](C)(C)C)[C@@H]1CCS[C@H]([N+](=O)[O-])C1 | 0 |
| CN(c1ncc(O)n1B(O)O[Si](C)(C)C)[C@@H]1CCS[C@@H]([N+](=O)[O-])C1 | 19 |

## C20H25N3O (±4 kJ/mol)

| isomer | ΔH relative to the lowest isomer listed (kJ/mol) |
| --- | --- |
| CCc1ccc(C(C)(C)CC(=O)[C@@H]2CCc3cccnc3N2)cn1 | 0 |
| C[C@@H](C1Cc2ccccc2C1)[C@H](O)c1cnc2c(n1)CCNCC2 | 48 |
| c1ccc(NCN([C@@H]2CCOC2)[C@@H]2CCc3ncccc3C2)cc1 | 130 |
| CO[C@@H]1CCCC[C@](/N=C/c2ccncc2)(Nc2ccccc2)C1 | 146 |
| C=Cc1ccccc1CCCc1nncc(OC)c1[C@@H](C)[C@@H]1CN1 | 329 |